Conformers (calculated, gas phase, atoms numbered as in the SMILES, hydrogens last, machine-learned potential, ±0.004 eV)

COC(=O)/C=C/C=C/CC#N:

| conformer | shape | energy above the lowest (eV) |
| --- | --- | --- |
| 1 | C1-O2-C3-O4 0°; O2-C3-C5-C6 -180°; C5-C6-C7-C8 -180°; C7-C8-C9-C10 1° | 0.000 |
| 2 | C1-O2-C3-O4 0°; O2-C3-C5-C6 0°; C5-C6-C7-C8 -180°; C7-C8-C9-C10 0° | 0.036 |
| 3 | C1-O2-C3-O4 0°; O2-C3-C5-C6 179°; C5-C6-C7-C8 179°; C7-C8-C9-C10 122° | 0.043 |
| 4 | C1-O2-C3-O4 0°; O2-C3-C5-C6 0°; C5-C6-C7-C8 179°; C7-C8-C9-C10 122° | 0.070 |
| 5 | C1-O2-C3-O4 0°; O2-C3-C5-C6 -179°; C5-C6-C7-C8 33°; C7-C8-C9-C10 0° | 0.139 |

COC(=O)/C=C/C=C\CC#N:

| conformer | shape | energy above the lowest (eV) |
| --- | --- | --- |
| 1 | C1-O2-C3-O4 0°; O2-C3-C5-C6 -180°; C5-C6-C7-C8 -180°; C7-C8-C9-C10 -127° | 0.000 |
| 2 | C1-O2-C3-O4 0°; O2-C3-C5-C6 179°; C5-C6-C7-C8 179°; C7-C8-C9-C10 -123° | 0.001 |
| 3 | C1-O2-C3-O4 0°; O2-C3-C5-C6 1°; C5-C6-C7-C8 179°; C7-C8-C9-C10 125° | 0.034 |

COC(=O)/C=C\C=C\CC#N:

| conformer | shape | energy above the lowest (eV) |
| --- | --- | --- |
| 1 | C1-O2-C3-O4 0°; O2-C3-C5-C6 178°; C5-C6-C7-C8 180°; C7-C8-C9-C10 -125° | 0.000 |
| 2 | C1-O2-C3-O4 0°; O2-C3-C5-C6 -180°; C5-C6-C7-C8 -180°; C7-C8-C9-C10 0° | 0.014 |
| 3 | C1-O2-C3-O4 0°; O2-C3-C5-C6 -2°; C5-C6-C7-C8 -179°; C7-C8-C9-C10 1° | 0.040 |
| 4 | C1-O2-C3-O4 0°; O2-C3-C5-C6 1°; C5-C6-C7-C8 -180°; C7-C8-C9-C10 123° | 0.085 |